Conformers, computed (isolated molecules, atoms numbered as in the SMILES, hydrogens last, ±0.1 kcal/mol)

C#Cc1ccc2c(CO)c[nH]c2c1:

conformer: shape | ΔE (kcal/mol)
- 1: C6-C7-C8-O9 -61°; C7-C8-O9-H19 -49° | 0.00
- 2: C6-C7-C8-O9 -79°; C7-C8-O9-H19 44° | 0.78
- 3: C6-C7-C8-O9 -180°; C7-C8-O9-H19 178° | 1.34

C#Cc1ccc2c(OC(C)=O)c[nH]c2c1:

- 1: C6-C7-O8-C9 178°; C7-O8-C9-C10 180° | 0.00
- 2: C6-C7-O8-C9 68°; C7-O8-C9-C10 -179° | 1.63
- 3: C6-C7-O8-C9 -81°; C7-O8-C9-C10 -4° | 4.75

C#Cc1ccc2c(OC)c[nH]c2c1:

conformer: shape; ΔE (kcal/mol)
- 1: C6-C7-O8-C9 180°; 0.00
- 2: C6-C7-O8-C9 -1°; 3.36

C=Cc1c[nH]c2cc(C#N)ccc12:

- 1: C1-C2-C3-C4 176°; 0.00
- 2: C1-C2-C3-C4 0°; 0.64

C=Cc1c[nH]c2cc(C(C)=O)ccc12:

conformer: shape | ΔE (kcal/mol)
- 1: C1-C2-C3-C4 176°; C7-C8-C9-C10 177° | 0.00
- 2: C1-C2-C3-C4 179°; C7-C8-C9-C10 -1° | 0.64
- 3: C1-C2-C3-C4 0°; C7-C8-C9-C10 -180° | 0.73
- 4: C1-C2-C3-C4 0°; C7-C8-C9-C10 0° | 1.30

C=Cc1c[nH]c2cc(C)ccc12:

conformer: shape; ΔE (kcal/mol)
- 1: C1-C2-C3-C4 176°; 0.00
- 2: C1-C2-C3-C4 2°; 0.79